# Calculated conformers (gas phase, atoms numbered as in the SMILES, hydrogens last, ±0.004 eV)

## C(=N/c1cocn1)/[C@H]1CCC[C@H]2CNC[C@H]21

{"conformer": "1", "shape": "C1-N2-C3-C4 -164°; N2-C1-C8-C9 143°; C1 on C8 equatorial; C13 on C12 equatorial; C15 on C16 axial", "delta_e_ev": 0.000}
{"conformer": "2", "shape": "C1-N2-C3-C4 -171°; N2-C1-C8-C9 148°; C1 on C8 equatorial; C13 on C12 equatorial; C15 on C16 axial", "delta_e_ev": 0.001}
{"conformer": "3", "shape": "C1-N2-C3-C4 163°; N2-C1-C8-C9 95°; C1 on C8 equatorial; C13 on C12 equatorial; C15 on C16 axial", "delta_e_ev": 0.016}
{"conformer": "4", "shape": "C1-N2-C3-C4 162°; N2-C1-C8-C9 94°; C1 on C8 equatorial; C13 on C12 equatorial; C15 on C16 axial", "delta_e_ev": 0.021}
{"conformer": "5", "shape": "C1-N2-C3-C4 -170°; N2-C1-C8-C9 134°; C1 on C8 axial; C13 on C12 axial; C15 on C16 equatorial", "delta_e_ev": 0.107}

## C(=N/c1cocn1)/[C@H]1CCC[C@@H]2CNC[C@H]21

{"conformer": "1", "shape": "C1-N2-C3-C4 -172°; N2-C1-C8-C9 143°; C1 on C8 axial; C13 on C12 equatorial; C15 on C16 equatorial", "delta_e_ev": 0.000}
{"conformer": "2", "shape": "C1-N2-C3-C4 -165°; N2-C1-C8-C9 139°; C1 on C8 axial; C13 on C12 equatorial; C15 on C16 equatorial", "delta_e_ev": 0.002}
{"conformer": "3", "shape": "C1-N2-C3-C4 170°; N2-C1-C8-C9 86°; C1 on C8 axial; C13 on C12 equatorial; C15 on C16 equatorial", "delta_e_ev": 0.004}
{"conformer": "4", "shape": "C1-N2-C3-C4 -180°; N2-C1-C8-C9 79°; C1 on C8 axial; C13 on C12 equatorial; C15 on C16 equatorial", "delta_e_ev": 0.006}